## Computed bonds broken and formed (gas phase, 298.15 K, bond dissociation enthalpies in kcal/mol, from a machine-learned potential, ±0.6 kcal/mol)

C=CC=C(CC)C(=O)c1ccco1 + hydrogen, [H][H] -> C=CC=C(C)C(=O)c1ccco1 + methane, C
Broken: C-C in C=CC=C(CC)C(=O)c1ccco1 73.3, H-H in hydrogen, [H][H] 104.1
Formed: C-H in C=CC=C(C)C(=O)c1ccco1 85.3, C-H in methane, C 104.7
ΔH = 177.4 - 190.0 = -12.6 kcal/mol

C=CC=C(CC=C)C(=O)c1ccco1 + hydrogen sulfide, S -> C=CS + C=CC=C(C)C(=O)c1ccco1
Broken: C-C in C=CC=C(CC=C)C(=O)c1ccco1 84.1, S-H in hydrogen sulfide, S 90.9
Formed: C-S in C=CS 86.2, C-H in C=CC=C(C)C(=O)c1ccco1 85.3
ΔH = 175.0 - 171.5 = 3.5 kcal/mol